Computed bond dissociation enthalpy by substituent (gas phase, 298.15 K, from a machine-learned potential, ±0.02 eV)

substituent: molecule; product; bond dissociation enthalpy (eV)
aminomethyl: NCCCc1cccc(C=O)c1; NCCCc1c[c]cc(C=O)c1 + [H]; 4.882
hydroxymethyl: O=Cc1cccc(CCCO)c1; O=Cc1c[c]cc(CCCO)c1 + [H]; 4.885
phenyl: O=Cc1cccc(CCc2ccccc2)c1; O=Cc1c[c]cc(CCc2ccccc2)c1 + [H]; 4.886
H: CCc1cccc(C=O)c1; CCc1c[c]cc(C=O)c1 + [H]; 4.887
cyclopropyl: O=Cc1cccc(CCC2CC2)c1; O=Cc1c[c]cc(CCC2CC2)c1 + [H]; 4.887
methyl: CCCc1cccc(C=O)c1; CCCc1c[c]cc(C=O)c1 + [H]; 4.889
methoxycarbonyl: COC(=O)CCc1cccc(C=O)c1; COC(=O)CCc1c[c]cc(C=O)c1 + [H]; 4.890
amino: NCCc1cccc(C=O)c1; NCCc1c[c]cc(C=O)c1 + [H]; 4.891
benzyl: O=Cc1cccc(CCCc2ccccc2)c1; O=Cc1c[c]cc(CCCc2ccccc2)c1 + [H]; 4.891
methoxy: COCCc1cccc(C=O)c1; COCCc1c[c]cc(C=O)c1 + [H]; 4.892
carbamoyl: NC(=O)CCc1cccc(C=O)c1; NC(=O)CCc1c[c]cc(C=O)c1 + [H]; 4.892
isopropyl: CC(C)CCc1cccc(C=O)c1; CC(C)CCc1c[c]cc(C=O)c1 + [H]; 4.893
tert-butyl: CC(C)(C)CCc1cccc(C=O)c1; CC(C)(C)CCc1c[c]cc(C=O)c1 + [H]; 4.893
acetyl: CC(=O)CCc1cccc(C=O)c1; CC(=O)CCc1c[c]cc(C=O)c1 + [H]; 4.894
dimethylamino: CN(C)CCc1cccc(C=O)c1; CN(C)CCc1c[c]cc(C=O)c1 + [H]; 4.894
carboxy: O=Cc1cccc(CCC(=O)O)c1; O=Cc1c[c]cc(CCC(=O)O)c1 + [H]; 4.894
ethyl: CCCCc1cccc(C=O)c1; CCCCc1c[c]cc(C=O)c1 + [H]; 4.895
methylthio: CSCCc1cccc(C=O)c1; CSCCc1c[c]cc(C=O)c1 + [H]; 4.895
vinyl: C=CCCc1cccc(C=O)c1; C=CCCc1c[c]cc(C=O)c1 + [H]; 4.895
ethynyl: C#CCCc1cccc(C=O)c1; C#CCCc1c[c]cc(C=O)c1 + [H]; 4.896
acetoxy: CC(=O)OCCc1cccc(C=O)c1; CC(=O)OCCc1c[c]cc(C=O)c1 + [H]; 4.896
acetamido: CC(=O)NCCc1cccc(C=O)c1; CC(=O)NCCc1c[c]cc(C=O)c1 + [H]; 4.897
formyl: O=CCCc1cccc(C=O)c1; O=CCCc1c[c]cc(C=O)c1 + [H]; 4.897
hydroxy: O=Cc1cccc(CCO)c1; O=Cc1c[c]cc(CCO)c1 + [H]; 4.898
mercapto: O=Cc1cccc(CCS)c1; O=Cc1c[c]cc(CCS)c1 + [H]; 4.901
fluoro: O=Cc1cccc(CCF)c1; O=Cc1c[c]cc(CCF)c1 + [H]; 4.902
chloro: O=Cc1cccc(CCCl)c1; O=Cc1c[c]cc(CCCl)c1 + [H]; 4.902
bromo: O=Cc1cccc(CCBr)c1; O=Cc1c[c]cc(CCBr)c1 + [H]; 4.905
trifluoromethyl: O=Cc1cccc(CCC(F)(F)F)c1; O=Cc1c[c]cc(CCC(F)(F)F)c1 + [H]; 4.906
methylsulfonyl: CS(=O)(=O)CCc1cccc(C=O)c1; CS(=O)(=O)CCc1c[c]cc(C=O)c1 + [H]; 4.909
cyano: N#CCCc1cccc(C=O)c1; N#CCCc1c[c]cc(C=O)c1 + [H]; 4.913
nitro: O=Cc1cccc(CC[N+](=O)[O-])c1; O=Cc1c[c]cc(CC[N+](=O)[O-])c1 + [H]; 4.914